## Bonds broken and formed (computed, isolated molecules, 298.15 K, bond dissociation enthalpies in kJ/mol, ±2 kJ/mol)

OCOc1ccccn1 + hydrogen peroxide, OO → 2-hydroperoxypyridine, OOc1ccccn1 + OCO; broken O-C in OCOc1ccccn1 336.4, O-O in hydrogen peroxide, OO 209.5; formed O-O in 2-hydroperoxypyridine, OOc1ccccn1 132.9, C-O in OCO 412.8; ΔH 545.9 - 545.7 = 0.2 kJ/mol